Enthalpies of isomers, computed (gas phase, 298.15 K, ±0.9 kJ/mol)

C10H13NO:

isomer: enthalpy above the lowest of these (kJ/mol)
C#CCCC(=O)/N=C/C1CCC1: 0.0
C#CCCC(=O)/N=C\C1CCC1: 3.9

C11H20O2Si:

C=CO[C@@H](/C=C/[Si](C)(C)C)CC(C)=O: 0.0
C=CO[C@@H](/C=C\[Si](C)(C)C)CC(C)=O: 2.8

C12H19N7O2S2:

C#C[C@@H]1CC[C@@](N)([C@H](CS)c2nncnc2S(N)(=O)=O)NCN1: 0.0
C#C[C@@H]1CC[C@](N)([C@H](CS)c2nncnc2S(N)(=O)=O)NCN1: 3.6
C#C[C@@H]1CC[C@@](N)([C@@H](CS)c2nncnc2S(N)(=O)=O)NCN1: 7.6
C#C[C@@H]1CC[C@](N)([C@@H](CS)c2nncnc2S(N)(=O)=O)NCN1: 15.4

C12H15N:

C=C[C@@H](C)N/C=C\c1ccccc1: 0.0
C=C[C@@H](C)N/C=C/c1ccccc1: 0.9

C9H12O2:

C=C(C)C(=C)/C=C/C(=O)OC: 0.0
C=C(C)C(=C)/C=C\C(=O)OC: 17.4

C7H7NO:

C#CC[C@@H]1O[C@H]1CC#N: 0.0
C#CC[C@@H]1O[C@@H]1CC#N: 5.2